# Reaction enthalpies from bond strengths (calculated, isolated molecules, 298.15 K, bond dissociation enthalpies in kJ/mol, machine-learned potential, ±3 kJ/mol)

CC(=O)c1cccc(C=CCC=O)c1 + Br (hydrogen bromide) → CC(=O)c1cccc(C=CBr)c1 + CC=O (acetaldehyde)
Broken: C-C in CC(=O)c1cccc(C=CCC=O)c1 396.8, Br-H in Br (hydrogen bromide) 364.7
Formed: C-Br in CC(=O)c1cccc(C=CBr)c1 338.2, C-H in CC=O (acetaldehyde) 398.6
ΔH = 761.5 - 736.8 = 24.7 kJ/mol

CC(=O)c1cccc(C=CC[N+](=O)[O-])c1 + Br (hydrogen bromide) → O=[N+]([O-])CC=Cc1cccc(Br)c1 + CC=O (acetaldehyde)
Broken: C-C in CC(=O)c1cccc(C=CC[N+](=O)[O-])c1 409.4, Br-H in Br (hydrogen bromide) 364.7
Formed: C-Br in O=[N+]([O-])CC=Cc1cccc(Br)c1 342.8, C-H in CC=O (acetaldehyde) 372.9
ΔH = 774.1 - 715.7 = 58.4 kJ/mol